## Enthalpies of homolysis (calculated, isolated molecules, 298.15 K, ±2 kJ/mol)

### O=Cc1c[nH]c(C(=O)O)n1

bond	radicals formed	enthalpy of homolysis (kJ/mol)
C-H	O=[C]c1c[nH]c(C(=O)O)n1 + hydrogen atom, [H]	387
C-C	formyl radical, [CH]=O + O=C(O)c1n[c]c[nH]1	437
N-H	O=CC1=C[N]C(C(=O)O)=N1 + hydrogen atom, [H]	442
C-C	O=Cc1c[nH][c]n1 + O=[C]O	468
C-O	O=[C]c1nc(C=O)c[nH]1 + hydroxyl radical, [OH]	469
O-H	[O]C(=O)c1nc(C=O)c[nH]1 + hydrogen atom, [H]	476
C-H	O=Cc1[c][nH]c(C(=O)O)n1 + hydrogen atom, [H]	512

### CC#CC(C)F

bond	radicals formed	enthalpy of homolysis (kJ/mol)
C-C	CC#C[CH]F + methyl radical, [CH3]	341
C-H	CC#C[C](C)F + hydrogen atom, [H]	368
C-H	[CH2]C#CC(C)F + hydrogen atom, [H]	382
C-F	CC#C[CH]C + fluorine atom, [F]	422
C-H	[CH2]C(F)C#CC + hydrogen atom, [H]	434
C-C	[C]#CC + C[CH]F	511
C-C	methyl radical, [CH3] + [C]#CC(C)F	529

### COC(=O)c1nc(C(C)=O)co1

bond	radicals formed	enthalpy of homolysis (kJ/mol)
C-C	COC(=O)c1nc([C]=O)co1 + methyl radical, [CH3]	371
C-O	methyl radical, [CH3] + CC(=O)c1coc(C([O])=O)n1	377
C-H	[CH2]C(=O)c1coc(C(=O)OC)n1 + hydrogen atom, [H]	400
C-H	[CH2]OC(=O)c1nc(C(C)=O)co1 + hydrogen atom, [H]	417
C-O	methoxy radical, C[O] + CC(=O)c1coc([C]=O)n1	422
C-C	COC(=O)c1n[c]co1 + acetyl radical, C[C]=O	439
C-C	CO[C]=O + CC(=O)c1co[c]n1	456
C-H	COC(=O)c1nc(C(C)=O)[c]o1 + hydrogen atom, [H]	513